Conformers, computed (isolated molecules, atoms numbered as in the SMILES, hydrogens last, machine-learned potential, ±0.4 kJ/mol)

**Nc1ccccc1SCc1ncccn1**

| conformer | shape | energy above the lowest (kJ/mol) |
| --- | --- | --- |
| 1 | H16-N1-C2-C3 30°; C6-C7-S8-C9 90°; C7-S8-C9-C10 61°; S8-C9-C10-N11 -97° | 0.0 |
| 2 | H16-N1-C2-C3 -157°; C6-C7-S8-C9 -107°; C7-S8-C9-C10 66°; S8-C9-C10-N11 -94° | 1.6 |
| 3 | H16-N1-C2-C3 28°; C6-C7-S8-C9 -80°; C7-S8-C9-C10 -55°; S8-C9-C10-N11 -75° | 2.8 |
| 4 | H16-N1-C2-C3 -24°; C6-C7-S8-C9 -119°; C7-S8-C9-C10 -138°; S8-C9-C10-N11 -111° | 3.2 |
| 5 | H16-N1-C2-C3 169°; C6-C7-S8-C9 -97°; C7-S8-C9-C10 47°; S8-C9-C10-N11 77° | 5.6 |

**Nc1cccnc1CNc1ccccc1**

| conformer | shape | energy above the lowest (kJ/mol) |
| --- | --- | --- |
| 1 | H16-N1-C2-C3 -148°; N6-C7-C8-N9 129°; C7-C8-N9-C10 -78°; C8-N9-C10-C11 15° | 0.0 |
| 2 | H16-N1-C2-C3 148°; N6-C7-C8-N9 -118°; C7-C8-N9-C10 179°; C8-N9-C10-C11 20° | 1.0 |
| 3 | H16-N1-C2-C3 20°; N6-C7-C8-N9 8°; C7-C8-N9-C10 -161°; C8-N9-C10-C11 -19°; hydrogen bond N9-H···N6 2.12 Å | 4.6 |
| 4 | H16-N1-C2-C3 16°; N6-C7-C8-N9 -83°; C7-C8-N9-C10 -78°; C8-N9-C10-C11 -56° | 9.6 |

**Nc1cccnc1N(N)CCO**

| conformer | shape | energy above the lowest (kJ/mol) |
| --- | --- | --- |
| 1 | H13-N1-C2-C3 155°; N6-C7-N8-N9 -20°; C7-N8-N9-H18 33°; C7-N8-C10-C11 167°; N8-C10-C11-O12 72° | 0.0 |
| 2 | H13-N1-C2-C3 161°; N6-C7-N8-N9 -13°; C7-N8-N9-H18 33°; C7-N8-C10-C11 152°; N8-C10-C11-O12 -55° | 2.4 |
| 3 | H13-N1-C2-C3 25°; N6-C7-N8-N9 -14°; C7-N8-N9-H18 30°; C7-N8-C10-C11 152°; N8-C10-C11-O12 -70°; hydrogen bond N1-H···O12 2.21 Å | 5.7 |
| 4 | H13-N1-C2-C3 154°; N6-C7-N8-N9 -15°; C7-N8-N9-H18 18°; C7-N8-C10-C11 -79°; N8-C10-C11-O12 -79°; hydrogen bond N9-H···N6 2.08 Å | 7.4 |
| 5 | H13-N1-C2-C3 169°; N6-C7-N8-N9 20°; C7-N8-N9-H18 84°; C7-N8-C10-C11 -150°; N8-C10-C11-O12 72°; hydrogen bond N1-H···O12 2.10 Å | 8.8 |

**Nc1cccnc1NC(=O)Nc1cccc2cccnc12**

| conformer | shape | energy above the lowest (kJ/mol) |
| --- | --- | --- |
| 1 | H22-N1-C2-C3 -128°; N6-C7-N8-C9 0°; C7-N8-C9-O10 -173°; N8-C9-N11-C12 179°; C9-N11-C12-C13 -4°; hydrogen bond N11-H···N6 1.91 Å | 0.0 |
| 2 | H22-N1-C2-C3 -140°; N6-C7-N8-C9 132°; C7-N8-C9-O10 11°; N8-C9-N11-C12 178°; C9-N11-C12-C13 -3°; hydrogen bond N1-H···O10 1.90 Å; hydrogen bond N11-H···N20 2.10 Å | 3.2 |
| 3 | H22-N1-C2-C3 -12°; N6-C7-N8-C9 133°; C7-N8-C9-O10 9°; N8-C9-N11-C12 -1°; C9-N11-C12-C13 -34°; hydrogen bond N1-H···O10 1.89 Å | 13.9 |
| 4 | H22-N1-C2-C3 -11°; N6-C7-N8-C9 134°; C7-N8-C9-O10 7°; N8-C9-N11-C12 -6°; C9-N11-C12-C13 -28°; hydrogen bond N1-H···O10 1.89 Å | 13.9 |